Electron affinities of radicals, calculated (gas phase, 298.15 K, from a machine-learned potential, ±0.5 kcal/mol):

radical	anion	electron affinity (kcal/mol)
CN(C)[C]1CCC(C=O)C1=O	CN(C)[C-]1CCC(C=O)C1=O	33.2
CN(C)C1CC[C](C=O)C1=O	CN(C)C1CC[C-](C=O)C1=O	66.1